# Bond lengths and angles of N#CCCC(=O)/C=C(\O)c1ccncc1 (calculated, isolated molecules, atoms numbered as in the SMILES, hydrogens last)

bond: length (Å)
- N1#C2: 1.156
- C2-C3: 1.462
- C3-C4: 1.524
- C4-C5: 1.510
- C5=O6: 1.238
- C5-C7: 1.442
- C7=C8: 1.364
- C8-O9: 1.325
- C8-C10: 1.476
- C10:C11: 1.393
- C11:C12: 1.390
- C12:N13: 1.334
- N13:C14: 1.336
- C14:C15: 1.387
- C15:C10: 1.394

angle: value (degrees)
- N1-C2-C3: 178.4
- C2-C3-C4: 110.9
- C3-C4-C5: 111.9
- C4-C5-O6: 120.0
- C4-C5-C7: 117.5
- O6-C5-C7: 122.5
- C5-C7-C8: 120.6
- C7-C8-O9: 122.0
- C7-C8-C10: 124.1
- O9-C8-C10: 114.0
- C8-C10-C11: 119.9
- C8-C10-C15: 122.4
- C11-C10-C15: 117.7
- C10-C11-C12: 118.8